# Reaction energies, calculated (isolated molecules, 298.15 K, machine-learned potential, ±0.6 kcal/mol)

| reaction | heat of reaction (kcal/mol) | Gibbs energy of reaction (kcal/mol) | log10 K |
| --- | --- | --- | --- |
| C=CC(C)CNC(C)=O + [H][H] ⇌ CCC(C)CNC(C)=O | -29.0 | -20.4 | 15.0 |
| C=CC(C)CNC(C)=O + Cl ⇌ CC(=O)NCC(C)CCCl | -13.4 | -2.3 | 1.7 |
| C#CC1CN(O)CCO1 + C ⇌ C#C + CC1CN(O)CCO1 | 1.9 | 2.0 | -1.5 |
| C#CC1CN(O)CCO1 + ClCl ⇌ C#CC1(Cl)CN(O)CCO1 + Cl | -29.4 | -28.5 | 20.9 |
| Cc1nccc(Cl)n1 + O[N+](=O)[O-] ⇌ Cc1nc(Cl)cc([N+](=O)[O-])n1 + O | -25.7 | -24.4 | 17.9 |
| Cc1nccc(Cl)n1 + ClCl ⇌ Cc1ncc(Cl)c(Cl)n1 + Cl | -25.8 | -25.3 | 18.6 |
| CC(C)CC(C)[N+](=O)[O-] + C ⇌ CCC(C)C + CC[N+](=O)[O-] | 7.2 | 4.6 | -3.3 |
| CC(C)CC(C)[N+](=O)[O-] + ClCl ⇌ CC(C)CC(C)(Cl)[N+](=O)[O-] + Cl | -24.8 | -23.3 | 17.1 |
| COC(=S)CC(C)(C)C + C ⇌ CCC(C)(C)C + COC=S | 9.1 | 6.6 | -4.8 |
| COC(=S)CC(C)(C)C + ClCl ⇌ COC(=S)CC(C)(C)CCl + Cl | -28.7 | -28.0 | 20.5 |
| ClC1CNCOC1 + ClCl ⇌ ClC1CNCOC1Cl + Cl | -32.5 | -31.8 | 23.3 |
| ClC1CNCOC1 ⇌ C1=COCNC1 + Cl | 12.8 | 1.8 | -1.3 |
| CON1CCCCC1 + ClCl ⇌ CON1CCCC(Cl)C1 + Cl | -31.1 | -30.6 | 22.4 |
| CON1CCCCC1 + ClCl ⇌ CON1CCCCC1Cl + Cl | -31.3 | -30.5 | 22.4 |
| O=NOCO ⇌ O=CON=O + [H][H] | 11.6 | 3.0 | -2.2 |
| O=NOCO + O ⇌ OCO + O=NO | 3.1 | 2.6 | -1.9 |
| OC1CCCC1Br + ClCl ⇌ OC1CCCC1(Cl)Br + Cl | -28.5 | -27.4 | 20.1 |
| OC1CCCC1Br + N ⇌ NC1CCCC1O + Br | 3.6 | 4.4 | -3.3 |
| CCC(=O)CCO + NO ⇌ CCC(CCO)=NO + O | -9.4 | -7.4 | 5.5 |
| CCC(=O)CCO ⇌ C=CC(=O)CC + O | 10.5 | -0.6 | 0.4 |
| NCC(=O)SCC1CC1 + C ⇌ CCN + O=CSCC1CC1 | 10.0 | 8.4 | -6.2 |
| NCC(=O)SCC1CC1 + ClCl ⇌ NC(Cl)C(=O)SCC1CC1 + Cl | -31.4 | -30.1 | 22.1 |